Computed deprotonation enthalpies (isolated molecules, 298.15 K, machine-learned potential, ±0.02 eV):

CN(CC(F)(F)F)C(=O)C[N+](=O)[O-]

ion formed                           atom  deprotonation enthalpy (eV)
CN(CC(F)(F)F)C(=O)[CH-][N+](=O)[O-]  C     14.465

CC(=O)NC1COC(O)C1

ion formed              atom  deprotonation enthalpy (eV)
CC(=O)[N-]C1COC(O)C1    N     15.045
CC(=O)NC1COC([O-])C1    O     15.253
[CH2-]C(=O)NC1COC(O)C1  C     15.758

O=S(=O)(O)OC1CCCC1

ion formed             atom  deprotonation enthalpy (eV)
O=S(=O)([O-])OC1CCCC1  O     13.585